Relaxed molecules: calculated positions (Å); atoms in no particular order

atom	x (Å)	y (Å)	z (Å)
H1	1.59	0.12	0.09
H2	-2.99	1.40	-2.75
C3	0.79	-0.59	0.30
C4	-0.97	0.55	-2.39
C5	-1.72	0.63	-1.09
H6	-1.15	-0.29	-3.04
H7	-0.69	1.19	2.90
C8	0.10	0.74	2.28
H9	0.05	0.92	-2.39
C10	-2.07	1.56	-2.21
H11	2.99	-2.18	-0.19
H12	-1.78	2.60	-2.10
C13	-0.36	0.10	0.99
H14	-1.11	-0.64	1.27
H15	-1.79	1.70	0.75
H16	3.02	-3.04	1.38
C17	-1.05	1.18	0.14
H18	-2.43	-0.17	-0.90
H19	3.40	-1.31	1.28
H20	-0.31	1.93	-0.16
C21	2.78	-2.11	0.88
O22	1.26	0.79	2.63
C23	1.34	-1.74	1.11
O24	0.64	-2.35	1.89
H25	0.46	-1.00	-0.66

Bonds of each atom but hydrogen, with their lengths:
C3: H1 1.09, C13 1.51, C23 1.51, H25 1.09
C4: C5 1.50, H6 1.08, H9 1.09, C10 1.50
C5: C4 1.50, C10 1.50, C17 1.50, H18 1.09
C8: H7 1.10, C13 1.51, O22 1.21
C10: H2 1.08, C4 1.50, C5 1.50, H12 1.09
C13: C3 1.51, C8 1.51, H14 1.09, C17 1.54
C17: C5 1.50, C13 1.54, H15 1.09, H20 1.10
C21: H11 1.09, H16 1.08, H19 1.09, C23 1.50
O22: C8 1.21
C23: C3 1.51, C21 1.50, O24 1.21
O24: C23 1.21

Double bonds: C8=O22, C23=O24

SMILES: CC(=O)C[C@@H](C=O)CC1CC1

Atoms in the order of the SMILES: C21, C23, O24, C3, C13, C8, O22, C17, C5, C10, C4

---

atom	x (Å)	y (Å)	z (Å)
H1	1.19	-0.65	3.22
H2	1.97	0.21	-0.01
H3	-1.53	1.20	1.11
H4	1.23	1.75	-0.47
C5	-1.18	0.78	-1.33
H6	1.45	0.47	-1.66
C7	-0.22	0.13	-0.34
H8	0.05	-1.63	-1.55
H9	-2.20	0.45	-1.16
H10	-0.90	0.52	-2.35
C11	-0.27	-1.39	-0.54
H12	0.36	-1.92	0.17
C13	1.19	0.67	-0.62
H14	1.48	-0.66	1.59
H15	-1.16	1.87	-1.24
H16	-1.29	-1.75	-0.41
N17	0.77	-0.74	2.31
N18	-0.26	0.17	2.21
C19	-0.69	0.52	1.06

Bonds of each atom but hydrogen, with their lengths:
C5: C7 1.52, H9 1.09, H10 1.09, H15 1.09
C7: C5 1.52, C11 1.53, C13 1.54, C19 1.53
C11: C7 1.53, H8 1.09, H12 1.09, H16 1.09
C13: H2 1.09, H4 1.09, H6 1.09, C7 1.54
N17: H1 1.01, H14 1.01, N18 1.38
N18: N17 1.38, C19 1.28
C19: H3 1.08, C7 1.53, N18 1.28

Double bond: N18=C19

SMILES: CC(C)(C)/C=N\N

Atoms in the order of the SMILES: C11, C7, C13, C5, C19, N18, N17